Heats of reaction (calculated, gas phase, 298.15 K, ±3 kJ/mol)

| reaction | ΔH (kJ/mol) | ΔG (kJ/mol) | log10 K |
| --- | --- | --- | --- |
| CN(C)CC(=N)[SiH3] + methane, C → CCN(C)C + N=C[SiH3] | 44.1 | 34.0 | -5.9 |
| CN(C)CC(=N)c1cccs1 + nitric acid, O[N+](=O)[O-] → CN(C)CC(=N)c1sccc1[N+](=O)[O-] + water, O | -106.1 | -97.2 | 17.0 |
| COC(=N)CC(F)(F)F + chlorine, ClCl → N=C(CC(F)(F)F)OCCl + hydrogen chloride, Cl | -113.0 | -110.9 | 19.4 |
| COC(=N)CC1CC1 + hydrogen, [H][H] → COC(=N)CC(C)C | -156.6 | -123.6 | 21.6 |
| COC(=N)CCC(C)=O + methanol, CO → COC(=N)CCC(C)(O)OC | -35.2 | 24.4 | -4.3 |
| COC(=N)COc1ccccc1 + hydrogen, [H][H] → COC(N)COc1ccccc1 | -54.6 | -19.7 | 3.4 |
| COC(=N)CS + chlorine, ClCl → N=C(CS)OCCl + hydrogen chloride, Cl | -115.4 | -113.7 | 19.9 |
| COC(=N)Cc1ccc(C#N)cc1 + water, O → COC(=N)Cc1ccc(C(N)=O)cc1 | -74.1 | -26.3 | 4.6 |
| COC(=N)Cc1ccncc1 + chlorine, ClCl → COC(=N)C(Cl)c1ccncc1 + hydrogen chloride, Cl | -109.0 | -106.0 | 18.6 |
| COC(=O)C(=N)CC=O + hydrogen, [H][H] → COC(=O)C(N)CC=O | -102.0 | -64.6 | 11.3 |
| COC(=O)C(C)=N + hydrogen, [H][H] → COC(=O)C(C)N | -93.9 | -58.5 | 10.2 |
| COC(=O)CC=N + water, O → methanol, CO + N=CCC(=O)O | 18.1 | 15.9 | -2.8 |